A relaxed molecule: calculated positions (bohr); atoms in the order of the SMILES, hydrogens last

atom x y z
C1 6.015 -5.274 -3.436
S2 5.342 -3.536 -0.584
C3 3.176 -1.356 -1.770
C4 1.376 -0.260 -0.353
C5 -0.266 1.697 -1.343
C6 -2.106 2.888 -0.068
C7 -2.780 2.415 2.636
C8 -5.535 2.878 3.173
O9 -7.028 3.882 1.787
O10 -6.165 2.053 5.502
H11 6.737 -4.014 -4.890
H12 4.341 -6.253 -4.108
H13 7.464 -6.650 -2.965
H14 3.426 -0.814 -3.732
H15 1.161 -0.845 1.596
H16 0.045 2.227 -3.298
H17 -3.213 4.318 -1.021
H18 -1.734 3.681 3.896
H19 -2.326 0.505 3.250
H20 -7.929 2.457 5.726

Bonds of each atom but hydrogen, with their lengths:
C1: S2 3.407, H11 2.055, H12 2.052, H13 2.053
S2: C1 3.407, C3 3.294
C3: S2 3.294, C4 2.540, H14 2.051
C4: C3 2.540, C5 2.740, H15 2.046
C5: C4 2.740, C6 2.536, H16 2.049
C6: C5 2.536, C7 2.827, H17 2.044
C7: C6 2.827, C8 2.845, H18 2.070, H19 2.057
C8: C7 2.845, O9 2.271, O10 2.550
O9: C8 2.271
O10: C8 2.550, H20 1.823

Double bonds: C3=C4, C5=C6, C8=O9

C3=C4 E: S2 and C5 on opposite sides
C5=C6 Z: C4 and C7 on the same side

SMILES: CS/C=C/C=C\CC(=O)O